# Calculated bond strengths of CC1COC(CN)C1 (gas phase, 298.15 K, from a machine-learned potential, ±1.9 kJ/mol)

bond	radicals formed	bond dissociation enthalpy (kJ/mol)
C-C	methyl radical, [CH3] + NCC1C[CH]CO1	369
C-C	CC1C[CH]OC1 + [CH2]N	333
C-N	[CH2]C1CC(C)CO1 + amino radical, [NH2]	367
C-H	[CH2]C1COC(CN)C1 + hydrogen atom, [H]	425
C-H	C[C]1COC(CN)C1 + hydrogen atom, [H]	405
C-H	CC1[CH]OC(CN)C1 + hydrogen atom, [H]	393
C-H	CC1CO[C](CN)C1 + hydrogen atom, [H]	393
C-H	CC1COC([CH]N)C1 + hydrogen atom, [H]	386
N-H	CC1COC(C[NH])C1 + hydrogen atom, [H]	422
C-H	CC1[CH]C(CN)OC1 + hydrogen atom, [H]	414